Reaction enthalpies from bond strengths, computed (isolated molecules, 298.15 K, bond dissociation enthalpies in kcal/mol, from a machine-learned potential, ±0.5 kcal/mol)

NCCC=CCCc1ccccc1 + water, O → NCC(O)C=CCCc1ccccc1 + hydrogen, [H][H]; broken C-H in NCCC=CCCc1ccccc1 88.4, O-H in water, O 118.6; formed C-O in NCC(O)C=CCCc1ccccc1 84.4, H-H in hydrogen, [H][H] 104.1; ΔH 207.0 - 188.5 = 18.5 kcal/mol

NCCC=CCCl + methane, C → CCC=CCCl + methylamine, CN; broken C-C in NCCC=CCCl 68.2, C-H in methane, C 104.7; formed C-C in CCC=CCCl 74.9, C-H in methylamine, CN 92.7; ΔH 172.9 - 167.6 = 5.3 kcal/mol

NCCC=CCF + hydrogen fluoride, F → NCCC=CC(F)F + hydrogen, [H][H]; broken C-H in NCCC=CCF 84.8, F-H in hydrogen fluoride, F 136.3; formed C-F in NCCC=CC(F)F 106.0, H-H in hydrogen, [H][H] 104.1; ΔH 221.1 - 210.1 = 11.0 kcal/mol